Calculated tautomers (gas phase, 298.15 K, ±0.4 to 0.8 kcal/mol)

{"tautomer_a": "Cc1nc(S(C)(=O)=O)co1", "tautomer_b": "C=C1NC(S(C)(=O)=O)=CO1", "delta_h_a_to_b_kcal_per_mol": 24.9, "delta_g_a_to_b_kcal_per_mol": 25.4}
{"tautomer_a": "COc1[nH]c(CO)nc1F", "tautomer_b": "COc1nc(CO)[nH]c1F", "delta_h_a_to_b_kcal_per_mol": 1.8, "delta_g_a_to_b_kcal_per_mol": 1.6}
{"tautomer_a": "CC(=O)NC=Cc1ccccc1", "tautomer_b": "C=C(O)N=CCc1ccccc1", "delta_h_a_to_b_kcal_per_mol": 24.3, "delta_g_a_to_b_kcal_per_mol": 25.3}
{"tautomer_a": "CC(=O)NC=Cc1ccccc1", "tautomer_b": "C=C(O)NC=Cc1ccccc1", "delta_h_a_to_b_kcal_per_mol": 24.0, "delta_g_a_to_b_kcal_per_mol": 24.6}
{"tautomer_a": "CC(=O)NC=Cc1ccccc1", "tautomer_b": "CC(=O)N=CCc1ccccc1", "delta_h_a_to_b_kcal_per_mol": 9.2, "delta_g_a_to_b_kcal_per_mol": 9.4}
{"tautomer_a": "CC(=O)NC=Cc1ccccc1", "tautomer_b": "CC(O)=NC=Cc1ccccc1", "delta_h_a_to_b_kcal_per_mol": 11.6, "delta_g_a_to_b_kcal_per_mol": 11.8}
{"tautomer_a": "C=CCCC(=O)C=C", "tautomer_b": "C=CCC=C(O)C=C", "delta_h_a_to_b_kcal_per_mol": 8.9, "delta_g_a_to_b_kcal_per_mol": 8.8}
{"tautomer_a": "N#CCNC(=O)C(N)CS", "tautomer_b": "N#CCNC(O)C(=N)CS", "delta_h_a_to_b_kcal_per_mol": 21.0, "delta_g_a_to_b_kcal_per_mol": 20.8}
{"tautomer_a": "N#CCNC(=O)C(N)CS", "tautomer_b": "N#CCNC(O)C(N)C=S", "delta_h_a_to_b_kcal_per_mol": 30.2, "delta_g_a_to_b_kcal_per_mol": 30.9}
{"tautomer_a": "N#CCNC(=O)C(N)CS", "tautomer_b": "N#CCNC(O)C(N)=CS", "delta_h_a_to_b_kcal_per_mol": 23.2, "delta_g_a_to_b_kcal_per_mol": 22.7}
{"tautomer_a": "N#CCNC(=O)C(N)CS", "tautomer_b": "N#CCNC(O)=C(N)CS", "delta_h_a_to_b_kcal_per_mol": 24.4, "delta_g_a_to_b_kcal_per_mol": 24.0}
{"tautomer_a": "CC(=O)CCCN(C)C", "tautomer_b": "CC(O)=CCCN(C)C", "delta_h_a_to_b_kcal_per_mol": 7.0, "delta_g_a_to_b_kcal_per_mol": 7.3}
{"tautomer_a": "CC(=O)CCCN(C)C", "tautomer_b": "C=C(O)CCCN(C)C", "delta_h_a_to_b_kcal_per_mol": 13.6, "delta_g_a_to_b_kcal_per_mol": 13.4}
{"tautomer_a": "O=C1CCC(Cl)CC1O", "tautomer_b": "OC1=CC(Cl)CCC1O", "delta_h_a_to_b_kcal_per_mol": 10.5, "delta_g_a_to_b_kcal_per_mol": 10.4}
{"tautomer_a": "O=C1CCC(Cl)CC1O", "tautomer_b": "O=C1CC(Cl)CCC1O", "delta_h_a_to_b_kcal_per_mol": 0.5, "delta_g_a_to_b_kcal_per_mol": 0.3}
{"tautomer_a": "O=C1CCC(Cl)CC1O", "tautomer_b": "OC1=CCC(Cl)CC1O", "delta_h_a_to_b_kcal_per_mol": 11.5, "delta_g_a_to_b_kcal_per_mol": 11.6}
{"tautomer_a": "O=C1CCC(Cl)CC1O", "tautomer_b": "OC1=C(O)CC(Cl)CC1", "delta_h_a_to_b_kcal_per_mol": 9.1, "delta_g_a_to_b_kcal_per_mol": 8.5}
{"tautomer_a": "C=CCC(C)(N)C(C=C)C(=O)c1nnsc1C#N", "tautomer_b": "C=CCC(C)(N)C(=CC)C(=O)c1nnsc1C#N", "delta_h_a_to_b_kcal_per_mol": -0.9, "delta_g_a_to_b_kcal_per_mol": -2.0}
{"tautomer_a": "C=CCC(C)(N)C(C=C)C(=O)c1nnsc1C#N", "tautomer_b": "C=CCC(C)(N)C(C=C)=C(O)c1nnsc1C#N", "delta_h_a_to_b_kcal_per_mol": 4.2, "delta_g_a_to_b_kcal_per_mol": 4.2}
{"tautomer_a": "CC(=O)OC1CCC(C2CC2)CC1S", "tautomer_b": "C=C(O)OC1CCC(C2CC2)CC1S", "delta_h_a_to_b_kcal_per_mol": 28.9, "delta_g_a_to_b_kcal_per_mol": 29.9}
{"tautomer_a": "COC(=O)C1CCC(C(C)C)C1", "tautomer_b": "COC(O)=C1CCC(C(C)C)C1", "delta_h_a_to_b_kcal_per_mol": 26.5, "delta_g_a_to_b_kcal_per_mol": 25.7}
{"tautomer_a": "NCCC(=O)NCCc1ccccc1", "tautomer_b": "NCC=C(O)NCCc1ccccc1", "delta_h_a_to_b_kcal_per_mol": 22.2, "delta_g_a_to_b_kcal_per_mol": 22.3}
{"tautomer_a": "NCCC(=O)NCCc1ccccc1", "tautomer_b": "NCCC(O)=NCCc1ccccc1", "delta_h_a_to_b_kcal_per_mol": 13.4, "delta_g_a_to_b_kcal_per_mol": 13.5}
{"tautomer_a": "O=C(CCO)OC(=O)CCF", "tautomer_b": "O=C(CCO)OC(O)=CCF", "delta_h_a_to_b_kcal_per_mol": 17.5, "delta_g_a_to_b_kcal_per_mol": 17.8}
{"tautomer_a": "O=C(CCO)OC(=O)CCF", "tautomer_b": "OCC=C(O)OC(O)=CCF", "delta_h_a_to_b_kcal_per_mol": 41.1, "delta_g_a_to_b_kcal_per_mol": 41.4}
{"tautomer_a": "O=C(CCO)OC(=O)CCF", "tautomer_b": "O=C(CCF)OC(O)=CCO", "delta_h_a_to_b_kcal_per_mol": 18.2, "delta_g_a_to_b_kcal_per_mol": 18.1}